**Vibrations of C#Cc1ccc2nc(C(F)(F)F)[nH]c2c1, C10H5F3N2, calculated (isolated molecules, harmonic)**

Harmonic vibrations (cm^-1): 7, 63, 104, 120, 163, 236, 259, 288, 338, 376, 438, 457, 458, 470, 494, 530, 561, 598, 619, 639, 644, 664, 745, 747, 760, 774, 842, 843, 876, 963, 978, 982, 1133, 1146, 1170, 1208, 1226, 1249, 1275, 1307, 1342, 1356, 1470, 1484, 1532, 1593, 1620, 1677, 2167, 3204, 3210, 3221, 3464, 3674
Zero-point energy: 346 kJ/mol
Entropy at 298.15 K (vibrations below 60 cm^-1 counted as 60): 452.8 J/(mol K)
Rotational constants (GHz): 2.006, 0.282, 0.258